Proton affinities, computed (isolated molecules, 298.15 K, ±0.4 kcal/mol)

C[SiH2]CCO

ion formed,atom,proton affinity (kcal/mol)
C[SiH2]CC[OH2+],O,190.6

C[SiH2]CO

ion formed,atom,proton affinity (kcal/mol)
C[SiH2]C[OH2+],O,187.2